Tautomers, computed (isolated molecules, 298.15 K, ±0.013 to 0.03 eV)

tautomer A: tautomer B, ΔH (A to B) (eV), ΔG (A to B) (eV), B at equilibrium (%)
N=C(O)c1ccc(Br)nc1: NC(=O)c1ccc(Br)nc1, -0.508, -0.521, >99
NC(=O)CCO: N=C(O)CCO, 0.594, 0.618, <1
NC(O)=CCO: N=C(O)CCO, -0.381, -0.385, >99
O=c1c(Cl)n[nH]nc1Cl: Oc1c(Cl)nnnc1Cl, 0.164, 0.152, <1
N=C(O)CC#CC1CO1: NC(=O)CC#CC1CO1, -0.533, -0.547, >99
NC(O)=CC#CC1CO1: NC(=O)CC#CC1CO1, -0.689, -0.701, >99
C=C(O)N1CCOC(C(=O)OC)C1: COC(=O)C1CN(C(C)=O)CCO1, -0.998, -1.036, >99
C=C(O)N1CCOC(=C(O)OC)C1: COC(=O)C1CN(C(C)=O)CCO1, -2.087, -2.098, >99
COC(O)=C1CN(C(C)=O)CCO1: COC(=O)C1CN(C(C)=O)CCO1, -1.020, -1.020, >99
N=C(O)c1cccc(CO)c1C(=O)O: NC(=O)c1cccc(CO)c1C(=O)O, -0.520, -0.532, >99